**Bond dissociation enthalpy by substituent, calculated (gas phase, 298.15 K, ±0.6 kcal/mol)**

substituent: molecule; product; bond dissociation enthalpy (kcal/mol)
difluoromethyl: C#CCCSSCC(F)F; C#CC[CH]SSCC(F)F + [H]; 94.7
propargyl: C#CCCSSCCC#C; C#CC[CH]SSCCC#C + [H]; 95.1
4-methoxyphenyl: C#CCCSSCc1ccc(OC)cc1; C#CC[CH]SSCc1ccc(OC)cc1 + [H]; 95.3
H: C#CCCSSC; C#CC[CH]SSC + [H]; 95.3
trifluoromethoxy: C#CCCSSCOC(F)(F)F; C#CC[CH]SSCOC(F)(F)F + [H]; 96.0
carboxymethyl: C#CCCSSCCC(=O)O; C#CC[CH]SSCCC(=O)O + [H]; 96.1
chloromethyl: C#CCCSSCCCl; C#CC[CH]SSCCCl + [H]; 96.2